## Conformers (calculated, isolated molecules, atoms numbered as in the SMILES, hydrogens last, machine-learned potential, ±0.1 kcal/mol)

### CC(C)(C)c1cccnc1C1CC1

| conformer | shape | ΔE (kcal/mol) |
| --- | --- | --- |
| 1 | C1-C2-C5-C6 118°; N9-C10-C11-C12 36° | 0.00 |
| 2 | C1-C2-C5-C6 173°; N9-C10-C11-C12 79° | 4.53 |

### CN[C@@H]1C[C@@H](C=O)[C@](CCl)([Si](C)(C)C)C1

| conformer | shape | ΔE (kcal/mol) |
| --- | --- | --- |
| 1 | C1-N2-C3-C4 -170°; C4-C5-C6-O7 168°; C5-C8-C9-Cl10 53°; C5-C8-Si11-C12 177° | 0.00 |
| 2 | C1-N2-C3-C4 -174°; C4-C5-C6-O7 -161°; C5-C8-C9-Cl10 69°; C5-C8-Si11-C12 -51° | 0.49 |
| 3 | C1-N2-C3-C4 -71°; C4-C5-C6-O7 -160°; C5-C8-C9-Cl10 69°; C5-C8-Si11-C12 70° | 0.54 |
| 4 | C1-N2-C3-C4 -170°; C4-C5-C6-O7 -20°; C5-C8-C9-Cl10 53°; C5-C8-Si11-C12 -64° | 1.00 |
| 5 | C1-N2-C3-C4 -70°; C4-C5-C6-O7 172°; C5-C8-C9-Cl10 53°; C5-C8-Si11-C12 60° | 1.47 |

### C#CC[C@@H](C=C)C[C@H](C=C)[C@@H]1CO1

| conformer | shape | ΔE (kcal/mol) |
| --- | --- | --- |
| 1 | C2-C3-C4-C5 175°; C3-C4-C5-C6 -117°; C3-C4-C7-C8 173°; C4-C7-C8-C9 -64°; C7-C8-C9-C10 117° | 0.00 |
| 2 | C2-C3-C4-C5 64°; C3-C4-C5-C6 -117°; C3-C4-C7-C8 174°; C4-C7-C8-C9 -63°; C7-C8-C9-C10 117° | 0.37 |
| 3 | C2-C3-C4-C5 64°; C3-C4-C5-C6 -118°; C3-C4-C7-C8 175°; C4-C7-C8-C9 -63°; C7-C8-C9-C10 123° | 1.00 |
| 4 | C2-C3-C4-C5 172°; C3-C4-C5-C6 11°; C3-C4-C7-C8 175°; C4-C7-C8-C9 -58°; C7-C8-C9-C10 120° | 1.29 |
| 5 | C2-C3-C4-C5 172°; C3-C4-C5-C6 11°; C3-C4-C7-C8 175°; C4-C7-C8-C9 -58°; C7-C8-C9-C10 126° | 1.41 |